Relaxed molecules, calculated positions (nm). Atoms in no particular order

C1: at (0.1594, -0.1668, 0.3181)
H2: at (-0.0506, -0.1773, 0.2754)
H3: at (-0.0288, -0.0797, 0.0495)
H4: at (-0.0348, 0.2025, 0.0001)
H5: at (0.1497, -0.2091, 0.4171)
H6: at (-0.1183, 0.2090, -0.2167)
O7: at (0.0102, -0.0900, -0.2528)
H8: at (-0.1347, 0.0972, -0.3528)
H9: at (0.2092, -0.0835, -0.1494)
H10: at (0.1389, 0.2125, 0.0272)
C11: at (0.2964, -0.0748, 0.1427)
H12: at (0.2897, 0.0594, -0.0830)
C13: at (0.1995, -0.0020, -0.0779)
H14: at (-0.3391, 0.0944, -0.2131)
H15: at (-0.4358, 0.0318, 0.0017)
N16: at (0.0859, 0.0777, -0.1201)
C17: at (0.2845, -0.1296, 0.2700)
H18: at (-0.3213, -0.0007, 0.1337)
H19: at (0.0692, 0.2886, -0.1159)
C20: at (-0.0035, 0.0224, -0.2063)
C21: at (0.0622, 0.2026, -0.0493)
O22: at (-0.2339, 0.0521, -0.0406)
H23: at (0.3723, -0.1423, 0.3316)
C24: at (0.0469, -0.1487, 0.2383)
H25: at (-0.2557, -0.0629, -0.2108)
C26: at (-0.3391, -0.0127, 0.0272)
C27: at (-0.1254, 0.1042, -0.2444)
C28: at (0.1842, -0.0575, 0.0619)
H29: at (-0.3419, -0.1193, 0.0028)
C30: at (0.0591, -0.0944, 0.1109)
H31: at (0.3938, -0.0451, 0.1057)
C32: at (-0.2483, 0.0422, -0.1810)

Bonds of each atom but hydrogen, with their lengths:
C1: H5 0.1081, C17 0.1391, C24 0.1391
O7: C20 0.1224
C11: C17 0.1391, C28 0.1393, H31 0.1083
C13: H9 0.1089, H12 0.1092, N16 0.1450, C28 0.1512
N16: C13 0.1450, C20 0.1359, C21 0.1455
C17: C1 0.1391, C11 0.1391, H23 0.1080
C20: O7 0.1224, N16 0.1359, C27 0.1517
C21: H4 0.1089, H10 0.1088, N16 0.1455, H19 0.1090
O22: C26 0.1409, C32 0.1415
C24: C1 0.1391, H2 0.1082, C30 0.1390
C26: H15 0.1095, H18 0.1086, O22 0.1409, H29 0.1094
C27: H6 0.1086, H8 0.1090, C20 0.1517, C32 0.1516
C28: C11 0.1393, C13 0.1512, C30 0.1393
C30: H3 0.1082, C24 0.1390, C28 0.1393
C32: H14 0.1095, O22 0.1415, H25 0.1095, C27 0.1516

Double bond: O7=C20
Aromatic bonds: C1:C17, C1:C24, C11:C17, C11:C28, C24:C30, C28:C30

SMILES: COCCC(=O)N(C)Cc1ccccc1

Atoms in the order of the SMILES: C26, O22, C32, C27, C20, O7, N16, C21, C13, C28, C30, C24, C1, C17, C11

---

C1: at (-0.2333, 0.1072, 0.1508)
H2: at (-0.0646, -0.1199, -0.1006)
Cl3: at (0.0620, 0.2656, -0.0185)
H4: at (0.1707, -0.2938, -0.1441)
H5: at (0.0056, 0.1678, 0.1874)
O6: at (0.2341, -0.0359, -0.0422)
C7: at (0.1379, -0.0907, -0.0917)
H8: at (0.2390, -0.1769, -0.2567)
C9: at (-0.0448, 0.0257, 0.0364)
C10: at (0.1524, -0.1995, -0.1953)
H11: at (-0.2049, 0.0879, 0.2544)
H12: at (-0.2098, 0.2111, 0.1270)
N13: at (0.0073, -0.0635, -0.0582)
H14: at (0.0643, -0.2103, -0.2582)
H15: at (0.1468, 0.0893, 0.1103)
C16: at (0.0471, 0.1285, 0.0954)
N17: at (-0.1690, 0.0134, 0.0602)
H18: at (-0.3408, 0.0939, 0.1430)

Bonds of each atom but hydrogen, with their lengths:
C1: H11 0.1091, H12 0.1092, N17 0.1454, H18 0.1086
Cl3: C16 0.1789
O6: C7 0.1213
C7: O6 0.1213, C10 0.1509, N13 0.1375
C9: N13 0.1401, C16 0.1500, N17 0.1271
C10: H4 0.1089, C7 0.1509, H8 0.1085, H14 0.1088
N13: H2 0.1007, C7 0.1375, C9 0.1401
C16: Cl3 0.1789, H5 0.1083, C9 0.1500, H15 0.1082
N17: C1 0.1454, C9 0.1271

Double bonds: O6=C7, C9=N17

SMILES: C/N=C(\CCl)NC(C)=O

Atoms in the order of the SMILES: C1, N17, C9, C16, Cl3, N13, C7, C10, O6

---

C1: at (-0.1176, -0.2086, -0.2609)
H2: at (-0.1748, -0.1178, -0.2793)
H3: at (-0.3291, -0.1100, 0.1184)
H4: at (0.1520, 0.4150, 0.0702)
C5: at (0.1284, 0.3095, 0.0745)
H6: at (0.2767, 0.2538, -0.0704)
O7: at (-0.2333, -0.1046, 0.1240)
C8: at (-0.0169, -0.1843, -0.1521)
C9: at (-0.0021, 0.1281, 0.1649)
H10: at (-0.0649, -0.2390, -0.3508)
H11: at (-0.0265, 0.3335, 0.2211)
H12: at (-0.0075, -0.1367, 0.1874)
C13: at (-0.0661, -0.1452, -0.0160)
H14: at (0.1234, -0.1694, 0.0721)
C15: at (0.0679, 0.0368, 0.0860)
H16: at (-0.0804, 0.0925, 0.2303)
O17: at (0.1026, -0.1941, -0.1708)
C18: at (0.1984, 0.2190, -0.0045)
C19: at (0.1683, 0.0833, 0.0012)
H20: at (0.2223, 0.0128, -0.0605)
H21: at (-0.1887, -0.2852, -0.2304)
C22: at (0.0281, 0.2638, 0.1592)
C23: at (0.0338, -0.1104, 0.0903)
N24: at (-0.1937, -0.1430, -0.0036)

Bonds of each atom but hydrogen, with their lengths:
C1: H2 0.1089, C8 0.1502, H10 0.1086, H21 0.1089
C5: H4 0.1082, C18 0.1390, C22 0.1390
O7: H3 0.0961, N24 0.1390
C8: C1 0.1502, C13 0.1499, O17 0.1214
C9: C15 0.1395, H16 0.1081, C22 0.1391
C13: C8 0.1499, C23 0.1500, N24 0.1282
C15: C9 0.1395, C19 0.1394, C23 0.1512
O17: C8 0.1214
C18: C5 0.1390, H6 0.1081, C19 0.1391
C19: C15 0.1394, C18 0.1391, H20 0.1081
C22: C5 0.1390, C9 0.1391, H11 0.1080
C23: H12 0.1087, C13 0.1500, H14 0.1088, C15 0.1512
N24: O7 0.1390, C13 0.1282

Double bonds: C8=O17, C13=N24
Aromatic bonds: C5:C18, C5:C22, C9:C15, C9:C22, C15:C19, C18:C19

SMILES: CC(=O)/C(Cc1ccccc1)=N/O

Atoms in the order of the SMILES: C1, C8, O17, C13, C23, C15, C9, C22, C5, C18, C19, N24, O7

---

C1: at (-0.1297, -0.0497, -0.4050)
O2: at (0.1194, -0.1141, -0.0612)
H3: at (-0.2568, 0.0931, 0.0669)
C4: at (-0.0514, 0.1366, 0.1303)
H5: at (0.2969, 0.0156, 0.3964)
C6: at (-0.1097, -0.0378, -0.0284)
H7: at (-0.2067, -0.1265, -0.4047)
C8: at (0.0426, -0.0351, -0.0136)
O9: at (-0.0215, 0.0949, -0.2478)
H10: at (-0.1441, -0.1180, 0.0370)
H11: at (0.3725, -0.0837, 0.2725)
O12: at (0.0662, -0.1171, 0.2373)
H13: at (-0.0394, -0.0897, -0.4506)
H14: at (-0.1628, 0.0348, -0.4648)
H15: at (0.2652, -0.1598, 0.3927)
N16: at (-0.1508, -0.0686, -0.1631)
C17: at (0.1655, -0.0488, 0.2421)
H18: at (-0.1562, 0.1696, -0.0566)
H19: at (-0.0708, 0.0850, 0.2240)
C20: at (-0.1565, 0.0980, 0.0252)
C21: at (0.0799, 0.0865, 0.0710)
H22: at (0.1219, 0.1598, 0.0024)
C23: at (0.2826, -0.0714, 0.3325)
O24: at (0.1841, 0.0597, 0.1647)
H25: at (-0.1964, -0.1559, -0.1817)
C26: at (-0.0949, -0.0007, -0.2670)
H27: at (-0.0494, 0.2436, 0.1493)

Bonds of each atom but hydrogen, with their lengths:
C1: H7 0.1088, H13 0.1088, H14 0.1087, C26 0.1505
O2: C8 0.1200
C4: H19 0.1087, C20 0.1536, C21 0.1525, H27 0.1087
C6: C8 0.1530, H10 0.1091, N16 0.1442, C20 0.1533
C8: O2 0.1200, C6 0.1530, C21 0.1528
O9: C26 0.1220
O12: C17 0.1206
N16: C6 0.1442, H25 0.1002, C26 0.1361
C17: O12 0.1206, C23 0.1497, O24 0.1346
C20: H3 0.1087, C4 0.1536, C6 0.1533, H18 0.1087
C21: C4 0.1525, C8 0.1528, H22 0.1088, O24 0.1427
C23: H5 0.1089, H11 0.1088, H15 0.1084, C17 0.1497
O24: C17 0.1346, C21 0.1427
C26: C1 0.1505, O9 0.1220, N16 0.1361

Double bonds: O2=C8, O9=C26, O12=C17

SMILES: CC(=O)N[C@@H]1CC[C@@H](OC(C)=O)C1=O

Atoms in the order of the SMILES: C1, C26, O9, N16, C6, C20, C4, C21, O24, C17, C23, O12, C8, O2